**Computed proton affinities (isolated molecules, 298.15 K, ±2 kJ/mol)**

**OCc1cc2cccc(S)c2[nH]1**

ion formed: atom, proton affinity (kJ/mol)
OCc1cc2cccc([SH2+])c2[nH]1: S, 801.7

**OCc1cccc2cc(O)[nH]c12**

OCc1cccc2cc([OH2+])[nH]c12: O, 725.5

**Oc1cc2cccc(-c3ccccc3)c2[nH]1**

[OH2+]c1cc2cccc(-c3ccccc3)c2[nH]1: O, 720.0

**Oc1cc2cccc(F)c2[nH]1**

[OH2+]c1cc2cccc(F)c2[nH]1: O, 699.6

**Oc1cccc2cc(-c3ccccc3)[nH]c12**

[OH2+]c1cccc2cc(-c3ccccc3)[nH]c12: O, 754.9

**Oc1cccc2cc(Br)[nH]c12**

[OH2+]c1cccc2cc(Br)[nH]c12: O, 736.5

**Oc1cccc2cc(C(F)(F)F)[nH]c12**

[OH2+]c1cccc2cc(C(F)(F)F)[nH]c12: O, 722.8

**Oc1cccc2cc(Cc3ccccc3)[nH]c12**

[OH2+]c1cccc2cc(Cc3ccccc3)[nH]c12: O, 763.2